**Computed bond dissociation enthalpies of CP(C)c1oc(C#N)nc1NO (isolated molecules, 298.15 K, machine-learned potential, ±2 kJ/mol)**

bond: radicals formed; bond dissociation enthalpy (kJ/mol)
C-C: CP(C)c1o[c]nc1NO + [C]#N; 554.9
C-H: [CH2]P(C)c1oc(C#N)nc1NO + hydrogen atom, [H]; 413.4
C-P: C[P]C + N#Cc1nc(NO)[c]o1; 404.5
C-N: CP(C)c1[c]nc(C#N)o1 + [NH]O; 384.7
N-H: CP(C)c1oc(C#N)nc1[N]O + hydrogen atom, [H]; 322.8
O-H: CP(C)c1oc(C#N)nc1N[O] + hydrogen atom, [H]; 312.4
C-P: methyl radical, [CH3] + C[P]c1oc(C#N)nc1NO; 289.4
N-O: CP(C)c1oc(C#N)nc1[NH] + hydroxyl radical, [OH]; 202.7